Bond strengths (computed, isolated molecules, 298.15 K, ±0.03 eV):

**CCc1cccc2ccc(NC(C)=O)cc12**

bond: radicals formed; bond dissociation enthalpy (eV)
C-C: methyl radical, [CH3] + [CH2]c1cccc2ccc(NC(C)=O)cc12; 3.308
C-C: ethyl radical, [CH2]C + CC(=O)Nc1ccc2ccc[c]c2c1; 4.461
C-N: CCc1cccc2cc[c]cc12 + CC([NH])=O; 4.789
C-N: CCc1cccc2ccc([NH])cc12 + acetyl radical, C[C]=O; 3.546
C-C: CCc1cccc2ccc(N[C]=O)cc12 + methyl radical, [CH3]; 3.811
C-H: [CH2]Cc1cccc2ccc(NC(C)=O)cc12 + hydrogen atom, [H]; 4.402
C-H: C[CH]c1cccc2ccc(NC(C)=O)cc12 + hydrogen atom, [H]; 3.758
C-H: CCc1[c]ccc2ccc(NC(C)=O)cc12 + hydrogen atom, [H]; 4.876
C-H: CCc1c[c]cc2ccc(NC(C)=O)cc12 + hydrogen atom, [H]; 4.887
C-H: CCc1cc[c]c2ccc(NC(C)=O)cc12 + hydrogen atom, [H]; 4.906
C-H: CCc1cccc2[c]cc(NC(C)=O)cc12 + hydrogen atom, [H]; 4.904
C-H: CCc1cccc2c[c]c(NC(C)=O)cc12 + hydrogen atom, [H]; 4.893
N-H: CCc1cccc2ccc([N]C(C)=O)cc12 + hydrogen atom, [H]; 4.095
C-H: [CH2]C(=O)Nc1ccc2cccc(CC)c2c1 + hydrogen atom, [H]; 4.237
C-H: CCc1cccc2ccc(NC(C)=O)[c]c12 + hydrogen atom, [H]; 4.866

**CCc1cccc2ccc(OC)cc12**

C-C: methyl radical, [CH3] + [CH2]c1cccc2ccc(OC)cc12; 3.307
C-C: ethyl radical, [CH2]C + COc1ccc2ccc[c]c2c1; 4.424
C-O: CCc1cccc2cc[c]cc12 + methoxy radical, C[O]; 4.449
C-O: CCc1cccc2ccc([O])cc12 + methyl radical, [CH3]; 2.719
C-H: [CH2]Cc1cccc2ccc(OC)cc12 + hydrogen atom, [H]; 4.386
C-H: C[CH]c1cccc2ccc(OC)cc12 + hydrogen atom, [H]; 3.763
C-H: CCc1[c]ccc2ccc(OC)cc12 + hydrogen atom, [H]; 4.865
C-H: CCc1c[c]cc2ccc(OC)cc12 + hydrogen atom, [H]; 4.892
C-H: CCc1cc[c]c2ccc(OC)cc12 + hydrogen atom, [H]; 4.906
C-H: CCc1cccc2[c]cc(OC)cc12 + hydrogen atom, [H]; 4.899
C-H: CCc1cccc2c[c]c(OC)cc12 + hydrogen atom, [H]; 4.938
C-H: [CH2]Oc1ccc2cccc(CC)c2c1 + hydrogen atom, [H]; 4.240
C-H: CCc1cccc2ccc(OC)[c]c12 + hydrogen atom, [H]; 4.860